Tautomeric equilibria (calculated, gas phase, 298.15 K, ±1.5 kJ/mol):

tautomer A: tautomer B, ΔH (A to B) (kJ/mol), ΔG (A to B) (kJ/mol)
NC(O)=CC(S)N=O: NC(=O)CC(S)=NO, -169, -170
NC(O)=CC(=S)NO: NC(=O)CC(S)=NO, -36, -38
N=C(O)C=C(S)NO: NC(=O)CC(S)=NO, -105, -109
NC(O)=CC(S)=NO: NC(=O)CC(S)=NO, -64, -64